Computed isomers (isolated molecules, 298.15 K)

C6H11NO2S (±0.8 kJ/mol):

isomer	enthalpy above the lowest of these (kJ/mol)
CS(=O)(=O)/C(=C\N)C1CC1	0.0
CS(=O)(=O)/C(=C/N)C1CC1	0.0

C7H10N6OS (±3 kJ/mol):

isomer	enthalpy above the lowest of these (kJ/mol)
CSCOc1[nH]nc2nnc(NN)cc12	0.0
NCSC#Cc1nc(CN)nn1/C=N/O	44.5

C12H14O2 (±1 kJ/mol):

isomer	enthalpy above the lowest of these (kJ/mol)
COc1ccc([C@H]2C[C@@H]2[C@H]2CO2)cc1	0.0
COc1ccc([C@H]2C[C@@H]2[C@@H]2CO2)cc1	0.3
COc1ccc([C@H]2C[C@H]2[C@@H]2CO2)cc1	1.2
COc1ccc([C@H]2C[C@H]2[C@H]2CO2)cc1	3.8